Conformers of N#Cc1ccc(Cc2ccccc2)o1 (computed, isolated molecules, atoms numbered as in the SMILES, hydrogens last, ±0.1 kcal/mol)

conformer,shape,relative energy (kcal/mol)
1,C5-C6-C7-C8 0°; C6-C7-C8-C9 -82°,0.00
2,C5-C6-C7-C8 108°; C6-C7-C8-C9 83°,0.71